**Torsional energies (calculated, isolated molecules, the rest relaxed at each angle, atoms numbered as in the SMILES, hydrogens last, from a machine-learned potential, ±0.004 eV)**

Nc1ccc[nH]1:

| H7-N1-C2-C3 angle (degrees) | energy (eV) |
| --- | --- |
| 0 | 0.021 |
| 30 | 0.002 |
| 60 | 0.000 |
| 90 | 0.002 |
| 120 | 0.020 |
| 150 | 0.067 |
| 180 | 0.103 |
| 210 | 0.067 |
| 240 | 0.020 |
| 270 | 0.002 |
| 300 | 0.000 |
| 330 | 0.002 |

C=C(C)[C@@H]1C=CC=CC1=O:

| C1-C2-C4-C5 angle (degrees) | energy (eV) |
| --- | --- |
| 0 | 0.041 |
| 30 | 0.000 |
| 60 | 0.080 |
| 90 | 0.104 |
| 120 | 0.096 |
| 150 | 0.124 |
| 180 | 0.146 |
| 210 | 0.078 |
| 240 | 0.031 |
| 270 | 0.044 |
| 300 | 0.142 |
| 330 | 0.148 |